Calculated conformers (gas phase, atoms numbered as in the SMILES, hydrogens last, ±0.004 eV)

COc1ccc(C2CC2)[nH]1:

conformer: shape | energy above the lowest (eV)
1: C1-O2-C3-C4 -1°; C5-C6-C7-C8 -102° | 0.000
2: C1-O2-C3-C4 0°; C5-C6-C7-C8 -35° | 0.066
3: C1-O2-C3-C4 -169°; C5-C6-C7-C8 32° | 0.174

COc1ccc(C2CCC2)[nH]1:

1: C1-O2-C3-C4 0°; C5-C6-C7-C8 -126° | 0.000
2: C1-O2-C3-C4 -1°; C5-C6-C7-C8 -103° | 0.011
3: C1-O2-C3-C4 0°; C5-C6-C7-C8 53° | 0.037
4: C1-O2-C3-C4 -1°; C5-C6-C7-C8 128° | 0.068
5: C1-O2-C3-C4 -179°; C5-C6-C7-C8 126° | 0.177

COc1ccc(C=O)[nH]1:

1: C1-O2-C3-C4 1°; C5-C6-C7-O8 180° | 0.000
2: C1-O2-C3-C4 179°; C5-C6-C7-O8 180° | 0.108
3: C1-O2-C3-C4 0°; C5-C6-C7-O8 0° | 0.185
4: C1-O2-C3-C4 -179°; C5-C6-C7-O8 0° | 0.329

COc1ccc(CF)[nH]1:

1: C1-O2-C3-C4 0°; C5-C6-C7-F8 -113° | 0.000
2: C1-O2-C3-C4 0°; C5-C6-C7-F8 0° | 0.166
3: C1-O2-C3-C4 179°; C5-C6-C7-F8 180° | 0.272
4: C1-O2-C3-C4 179°; C5-C6-C7-F8 0° | 0.355

COc1ccc(Cl)[nH]1:

1: C1-O2-C3-C4 1° | 0.000
2: C1-O2-C3-C4 180° | 0.171

COc1ccc(N(C)C)[nH]1:

1: C1-O2-C3-C4 0°; C5-C6-N7-C8 12° | 0.000
2: C1-O2-C3-C4 -175°; C5-C6-N7-C8 -18° | 0.180